Calculated conformers (isolated molecules, atoms numbered as in the SMILES, hydrogens last, from a machine-learned potential, ±0.4 kJ/mol)

O[C@H](c1cccnc1)[C@@H]1CCC[C@H]1CNc1ccccc1:

| conformer | shape | ΔE (kJ/mol) |
| --- | --- | --- |
| 1 | H22-O1-C2-C3 95°; O1-C2-C3-C4 -30°; O1-C2-C9-C10 -166°; C12-C13-C14-N15 -170°; C13-C14-N15-C16 85° | 0.00 |
| 2 | H22-O1-C2-C3 -55°; O1-C2-C3-C4 -34°; O1-C2-C9-C10 -177°; C12-C13-C14-N15 -170°; C13-C14-N15-C16 -168°; hydrogen bond N15-H···O1 2.03 Å | 4.06 |
| 3 | H22-O1-C2-C3 -55°; O1-C2-C3-C4 -50°; O1-C2-C9-C10 -58°; C12-C13-C14-N15 63°; C13-C14-N15-C16 177° | 8.41 |
| 4 | H22-O1-C2-C3 74°; O1-C2-C3-C4 -23°; O1-C2-C9-C10 -168°; C12-C13-C14-N15 -165°; C13-C14-N15-C16 180° | 8.72 |
| 5 | H22-O1-C2-C3 134°; O1-C2-C3-C4 -28°; O1-C2-C9-C10 -172°; C12-C13-C14-N15 78°; C13-C14-N15-C16 -173° | 11.78 |

O[C@H](c1cccnc1)[C@H]1CCCOC1:

| conformer | shape | ΔE (kJ/mol) |
| --- | --- | --- |
| 1 | H15-O1-C2-C3 -55°; O1-C2-C3-C4 -51°; O1-C2-C9-C10 -178°; C2 on C9 equatorial | 0.00 |
| 2 | H15-O1-C2-C3 -51°; O1-C2-C3-C4 132°; O1-C2-C9-C10 180°; C2 on C9 equatorial | 2.51 |
| 3 | H15-O1-C2-C3 -63°; O1-C2-C3-C4 -29°; O1-C2-C9-C10 -65°; C2 on C9 equatorial | 4.87 |
| 4 | H15-O1-C2-C3 -59°; O1-C2-C3-C4 -36°; O1-C2-C9-C10 61°; C2 on C9 equatorial | 5.22 |
| 5 | H15-O1-C2-C3 -56°; O1-C2-C3-C4 147°; O1-C2-C9-C10 62°; C2 on C9 equatorial | 6.59 |

O[C@H](c1cccnc1)[C@H]1CNCC[C@H](CCC[C@H]2CCCCS2)N1:

| conformer | shape | ΔE (kJ/mol) |
| --- | --- | --- |
| 1 | H25-O1-C2-C3 158°; O1-C2-C3-C4 -45°; O1-C2-C9-C10 -175°; C13-C14-C15-C16 153°; C14-C15-C16-C17 67°; C17 on C18 equatorial; hydrogen bond O1-H···N24 2.07 Å | 0.00 |
| 2 | H25-O1-C2-C3 -56°; O1-C2-C3-C4 -52°; O1-C2-C9-C10 -178°; C13-C14-C15-C16 62°; C14-C15-C16-C17 171°; C17 on C18 equatorial; hydrogen bond N24-H···O1 2.20 Å | 1.08 |
| 3 | H25-O1-C2-C3 -59°; O1-C2-C3-C4 -46°; O1-C2-C9-C10 180°; C13-C14-C15-C16 -179°; C14-C15-C16-C17 103°; C17 on C18 equatorial | 5.05 |
| 4 | H25-O1-C2-C3 44°; O1-C2-C3-C4 117°; O1-C2-C9-C10 179°; C13-C14-C15-C16 -179°; C14-C15-C16-C17 -57°; C17 on C18 equatorial | 6.08 |
| 5 | H25-O1-C2-C3 179°; O1-C2-C3-C4 -32°; O1-C2-C9-C10 56°; C13-C14-C15-C16 -176°; C14-C15-C16-C17 -57°; C17 on C18 equatorial | 14.75 |

O[C@H](c1cccnc1)[C@H]1CNCC[C@@H](CCC[C@H]2CCCCS2)N1:

| conformer | shape | ΔE (kJ/mol) |
| --- | --- | --- |
| 1 | H25-O1-C2-C3 70°; O1-C2-C3-C4 -14°; O1-C2-C9-C10 -69°; C13-C14-C15-C16 178°; C14-C15-C16-C17 55°; C17 on C18 axial | 0.00 |
| 2 | H25-O1-C2-C3 159°; O1-C2-C3-C4 -44°; O1-C2-C9-C10 -175°; C13-C14-C15-C16 -66°; C14-C15-C16-C17 -88°; C17 on C18 axial; hydrogen bond O1-H···N24 2.06 Å | 1.07 |
| 3 | H25-O1-C2-C3 -145°; O1-C2-C3-C4 132°; O1-C2-C9-C10 -170°; C13-C14-C15-C16 53°; C14-C15-C16-C17 62° | 12.08 |
| 4 | H25-O1-C2-C3 -58°; O1-C2-C3-C4 152°; O1-C2-C9-C10 61°; C13-C14-C15-C16 -177°; C14-C15-C16-C17 179° | 21.11 |
| 5 | H25-O1-C2-C3 159°; O1-C2-C3-C4 -40°; O1-C2-C9-C10 -170°; C13-C14-C15-C16 -171°; C14-C15-C16-C17 -84°; hydrogen bond O1-H···N24 2.02 Å | 21.37 |

O[C@H](c1cccnc1)[C@H]1CNCC[C@@H](CCC[C@@H]2CCCCS2)N1:

| conformer | shape | ΔE (kJ/mol) |
| --- | --- | --- |
| 1 | H25-O1-C2-C3 -59°; O1-C2-C3-C4 -48°; O1-C2-C9-C10 179°; C13-C14-C15-C16 -61°; C14-C15-C16-C17 -173°; C17 on C18 equatorial; hydrogen bond N24-H···O1 2.18 Å | 0.00 |
| 2 | H25-O1-C2-C3 -65°; O1-C2-C3-C4 166°; O1-C2-C9-C10 -65°; C13-C14-C15-C16 -169°; C14-C15-C16-C17 177°; C17 on C18 equatorial | 1.55 |
| 3 | H25-O1-C2-C3 -58°; O1-C2-C3-C4 134°; O1-C2-C9-C10 177°; C13-C14-C15-C16 67°; C14-C15-C16-C17 179°; C17 on C18 equatorial; hydrogen bond N24-H···O1 2.18 Å | 1.74 |
| 4 | H25-O1-C2-C3 162°; O1-C2-C3-C4 -42°; O1-C2-C9-C10 -178°; C13-C14-C15-C16 69°; C14-C15-C16-C17 179°; hydrogen bond O1-H···N24 2.09 Å | 2.88 |
| 5 | H25-O1-C2-C3 89°; O1-C2-C3-C4 -10°; O1-C2-C9-C10 -68°; C13-C14-C15-C16 -71°; C14-C15-C16-C17 -69°; hydrogen bond O1-H···N24 2.13 Å | 8.31 |

O[C@H](c1cccnc1)c1conn1:

| conformer | shape | ΔE (kJ/mol) |
| --- | --- | --- |
| 1 | H14-O1-C2-C3 171°; O1-C2-C3-C4 -31°; O1-C2-C9-C10 125° | 0.00 |
| 2 | H14-O1-C2-C3 172°; O1-C2-C3-C4 145°; O1-C2-C9-C10 121° | 2.86 |
| 3 | H14-O1-C2-C3 -55°; O1-C2-C3-C4 151°; O1-C2-C9-C10 6° | 4.26 |
| 4 | H14-O1-C2-C3 74°; O1-C2-C3-C4 -64°; O1-C2-C9-C10 -128° | 7.64 |
| 5 | H14-O1-C2-C3 70°; O1-C2-C3-C4 100°; O1-C2-C9-C10 -129° | 10.55 |